Calculated electron affinities of radicals (isolated molecules, 298.15 K, from a machine-learned potential, ±0.6 kcal/mol):

radical	anion	electron affinity (kcal/mol)
O=C(O)[C]1CCC(F)C([N+](=O)[O-])C1	O=C(O)[C-]1CCC(F)C([N+](=O)[O-])C1	54.7
C#Cc1coc([O])n1	C#Cc1coc([O-])n1	64.8
[C]#Cc1coc(O)n1	[C-]#Cc1coc(O)n1	74.7
[CH2]C(=O)C(C)OC(C=C)c1nc(C(F)(F)F)c(C=C)[nH]1	C=Cc1[nH]c(C(C=C)OC(C)C([CH2-])=O)nc1C(F)(F)F	77.6
C=CC1=C(C(F)(F)F)N=C(C(C=C)OC(C)C(C)=O)[N]1	C=Cc1[n-]c(C(C=C)OC(C)C(C)=O)nc1C(F)(F)F	80.5
[O]C(=O)C1CCC(F)C([N+](=O)[O-])C1	O=C([O-])C1CCC(F)C([N+](=O)[O-])C1	93.7